**Bond lengths and angles, computed (gas phase, atoms numbered as in the SMILES, hydrogens last)**

CC(C)C[C@@H](Cl)CCO:

bond: length (Å)
C1-C2: 1.524
C2-C3: 1.524
C2-C4: 1.531
C4-C5: 1.519
C5-Cl6: 1.807
C5-C7: 1.517
C7-C8: 1.512
C8-O9: 1.424

angle: value (degrees)
C1-C2-C3: 110.5
C1-C2-C4: 112.1
C3-C2-C4: 109.1
C2-C4-C5: 114.9
C4-C5-Cl6: 108.0
C4-C5-C7: 113.9
Cl6-C5-C7: 109.2
C5-C7-C8: 113.6
C7-C8-O9: 107.2

CC(C)C[C@@H](Cl)CF:

bond: length (Å)
C1-C2: 1.524
C2-C3: 1.524
C2-C4: 1.526
C4-C5: 1.514
C5-Cl6: 1.794
C5-C7: 1.514
C7-F8: 1.387

angle: value (degrees)
C1-C2-C3: 110.5
C1-C2-C4: 109.2
C3-C2-C4: 112.0
C2-C4-C5: 115.8
C4-C5-Cl6: 111.0
C4-C5-C7: 112.6
Cl6-C5-C7: 106.0
C5-C7-F8: 108.7